Computed conformers (isolated molecules, atoms numbered as in the SMILES, hydrogens last, ±0.1 kcal/mol)

FCCC[SiH3]

| conformer | shape | relative energy (kcal/mol) |
| --- | --- | --- |
| 1 | F1-C2-C3-C4 -62°; C2-C3-C4-Si5 180° | 0.00 |
| 2 | F1-C2-C3-C4 -61°; C2-C3-C4-Si5 -69° | 0.69 |

CO[C@H]1[C@H]([C@H](C)[C@H]2CCSC2)CO[C@@H]1[C@H](O)C(C)=O

| conformer | shape | relative energy (kcal/mol) |
| --- | --- | --- |
| 1 | C1-O2-C3-C4 166°; C3-C4-C5-C6 -66°; C4-C5-C7-C8 -174°; O13-C14-C15-O16 -171°; C14-C15-O16-H40 -118°; hydrogen bond O16-H···O19 1.93 Å | 0.00 |
| 2 | C1-O2-C3-C4 102°; C3-C4-C5-C6 -57°; C4-C5-C7-C8 -175°; O13-C14-C15-O16 -62°; C14-C15-O16-H40 -122°; hydrogen bond O16-H···O19 1.98 Å | 0.41 |
| 3 | C1-O2-C3-C4 169°; C3-C4-C5-C6 -173°; C4-C5-C7-C8 -72°; O13-C14-C15-O16 -172°; C14-C15-O16-H40 -118°; hydrogen bond O16-H···O19 1.93 Å | 0.56 |
| 4 | C1-O2-C3-C4 170°; C3-C4-C5-C6 -173°; C4-C5-C7-C8 -72°; O13-C14-C15-O16 -71°; C14-C15-O16-H40 -117°; hydrogen bond O16-H···O19 1.99 Å | 1.65 |
| 5 | C1-O2-C3-C4 151°; C3-C4-C5-C6 178°; C4-C5-C7-C8 69°; O13-C14-C15-O16 61°; C14-C15-O16-H40 -40°; hydrogen bond O16-H···O13 2.25 Å | 2.02 |